Deprotonation enthalpies (calculated, isolated molecules, 298.15 K, ±0.5 kcal/mol):

CC(=NO)c1ccc(C#N)cc1:

ion formed: atom; deprotonation enthalpy (kcal/mol)
CC(=N[O-])c1ccc(C#N)cc1: O; 341.8

OOc1ccc(C2CC2)cc1:

[O-]Oc1ccc(C2CC2)cc1: O; 354.3

Sc1cccc2ccc(Cl)cc12:

[S-]c1cccc2ccc(Cl)cc12: S; 331.3

CN(C)CNC(=O)C(CO)CCN:

CN(C)C[N-]C(=O)C(CO)CCN: N; 348.3
CN(C)CNC(=O)[C-](CO)CCN: C; 367.8

O=P(O)(O)Oc1cccc(F)c1:

O=P([O-])(O)Oc1cccc(F)c1: O; 319.3

COc1ccsc1CN:

COc1ccsc1C[NH-]: N; 387.3